Calculated bonds broken and formed (gas phase, 298.15 K, bond dissociation enthalpies in kcal/mol, ±0.5 kcal/mol):

COC(=O)OC[N+](=O)[O-] + chloromethane (CCl) → nitromethane (C[N+](=O)[O-]) + COC(=O)OCCl: ΔH -0.8 kcal/mol
  broken: N-C in COC(=O)OC[N+](=O)[O-] 58.9, C-Cl in chloromethane (CCl) 83.6
  formed: N-C in nitromethane (C[N+](=O)[O-]) 60.5, C-Cl in COC(=O)OCCl 82.8

C=Cc1ccccc1OC + ammonia (N) → C=CN + anisole (COc1ccccc1): ΔH 7.7 kcal/mol
  broken: C-C in C=Cc1ccccc1OC 115.1, N-H in ammonia (N) 107.2
  formed: C-N in C=CN 102.1, C-H in anisole (COc1ccccc1) 112.5